**Reaction energies (calculated, isolated molecules, 298.15 K, from a machine-learned potential, ±3 kJ/mol)**

reaction                                                                               reaction enthalpy (kJ/mol)
CCC(COC(F)(F)F)=NO + chlorine, ClCl -> ON=C(CCCl)COC(F)(F)F + hydrogen chloride, Cl    -119
CCC(COC(F)(F)F)=NO + chlorine, ClCl -> CC(Cl)C(COC(F)(F)F)=NO + hydrogen chloride, Cl  -118
CCC(COC(F)(F)F)=NO + methane, C -> propane, CCC + ON=CCOC(F)(F)F                       32
CCC(COC(F)(F)F)=NO + methane, C -> CCC(C)=NO + COC(F)(F)F                              9